Computed bonds broken and formed (isolated molecules, 298.15 K, bond dissociation enthalpies in kJ/mol, ±2 kJ/mol)

COCCC(C)C(C)=O + OO → O + COCCC(CO)C(C)=O; broken H-C in COCCC(C)C(C)=O 424.3, O-O in OO 209.5; formed H-O in O 496.4, C-O in COCCC(CO)C(C)=O 400.3; ΔH 633.8 - 896.7 = -262.9 kJ/mol